Conformers, calculated (isolated molecules, atoms numbered as in the SMILES, hydrogens last, machine-learned potential, ±0.1 kcal/mol):

**CCO[C@H](N)[C@H]1C[C@@H]2CC[C@H](NN)C[C@H]2C1**

conformer	shape	ΔE (kcal/mol)
1	C1-C2-O3-C4 -179°; C2-O3-C4-N5 -74°; O3-C4-N5-H23 -57°; O3-C4-C6-C7 -58°; C10-C11-N12-N13 72°; C7 on C8 equatorial; N12 on C11 axial; C16 on C15 equatorial	0.00
2	C1-C2-O3-C4 -175°; C2-O3-C4-N5 -71°; O3-C4-N5-H23 -57°; O3-C4-C6-C7 -56°; C10-C11-N12-N13 60°; C7 on C8 equatorial; N12 on C11 axial; C16 on C15 equatorial	1.59
3	C1-C2-O3-C4 -175°; C2-O3-C4-N5 -71°; O3-C4-N5-H23 66°; O3-C4-C6-C7 -172°; C10-C11-N12-N13 174°; C7 on C8 equatorial; N12 on C11 axial; C16 on C15 equatorial	1.78
4	C1-C2-O3-C4 69°; C2-O3-C4-N5 -101°; O3-C4-N5-H23 -60°; O3-C4-C6-C7 -173°; C10-C11-N12-N13 72°; C7 on C8 equatorial; N12 on C11 axial; C16 on C15 equatorial	2.33
5	C1-C2-O3-C4 177°; C2-O3-C4-N5 -69°; O3-C4-N5-H23 166°; O3-C4-C6-C7 -174°; C10-C11-N12-N13 168°; C7 on C8 equatorial; N12 on C11 axial; C16 on C15 equatorial	2.43

**CCO[C@H](N)[C@H]1C[C@@H]2CC[C@H](NN)C[C@@H]2C1**

conformer	shape	ΔE (kcal/mol)
1	C1-C2-O3-C4 -174°; C2-O3-C4-N5 -71°; O3-C4-N5-H23 -55°; O3-C4-C6-C7 -173°; C10-C11-N12-N13 167°; C7 on C8 axial; N12 on C11 equatorial; C16 on C15 equatorial	0.00
2	C1-C2-O3-C4 168°; C2-O3-C4-N5 -164°; O3-C4-N5-H23 -59°; O3-C4-C6-C7 66°; C10-C11-N12-N13 166°; C7 on C8 axial; N12 on C11 equatorial; C16 on C15 equatorial	0.88
3	C1-C2-O3-C4 -177°; C2-O3-C4-N5 -73°; O3-C4-N5-H23 -57°; O3-C4-C6-C7 -57°; C10-C11-N12-N13 60°; C7 on C8 axial; N12 on C11 equatorial; C16 on C15 equatorial	0.99
4	C1-C2-O3-C4 -179°; C2-O3-C4-N5 -67°; O3-C4-N5-H23 -77°; O3-C4-C6-C7 -58°; C10-C11-N12-N13 168°; C7 on C8 axial; N12 on C11 equatorial; C16 on C15 equatorial	1.75
5	C1-C2-O3-C4 -114°; C2-O3-C4-N5 -167°; O3-C4-N5-H23 -59°; O3-C4-C6-C7 67°; C10-C11-N12-N13 60°; C7 on C8 axial; N12 on C11 equatorial; C16 on C15 equatorial	3.29

**CCO[C@H](N)[C@H]1C[C@@H]2CC[C@@H](NN)C[C@@H]2C1**

conformer	shape	ΔE (kcal/mol)
1	C1-C2-O3-C4 175°; C2-O3-C4-N5 -70°; O3-C4-N5-H23 167°; O3-C4-C6-C7 178°; C10-C11-N12-N13 -61°; C7 on C8 equatorial; N12 on C11 equatorial; C16 on C15 axial	0.00
2	C1-C2-O3-C4 109°; C2-O3-C4-N5 -60°; O3-C4-N5-H23 164°; O3-C4-C6-C7 60°; C10-C11-N12-N13 -166°; C7 on C8 equatorial; N12 on C11 equatorial; C16 on C15 axial	1.38
3	C1-C2-O3-C4 -176°; C2-O3-C4-N5 -70°; O3-C4-N5-H23 -55°; O3-C4-C6-C7 -176°; C10-C11-N12-N13 -173°	2.10
4	C1-C2-O3-C4 -176°; C2-O3-C4-N5 71°; O3-C4-N5-H23 53°; O3-C4-C6-C7 87°; C10-C11-N12-N13 -170°; C7 on C8 axial; N12 on C11 axial; C16 on C15 equatorial	2.15
5	C1-C2-O3-C4 172°; C2-O3-C4-N5 -135°; O3-C4-N5-H23 180°; O3-C4-C6-C7 -65°; C10-C11-N12-N13 -168°; C7 on C8 axial; N12 on C11 axial; C16 on C15 equatorial	3.35

**C=CCc1ccc(Cl)cc1**

conformer	shape	ΔE (kcal/mol)
1	C1-C2-C3-C4 0°; C2-C3-C4-C5 -89°	0.00
2	C1-C2-C3-C4 118°; C2-C3-C4-C5 -55°	0.08

**FC(F)(F)O[C@H]1CCC=C1c1ccc(Cl)cc1**

conformer	shape	ΔE (kcal/mol)
1	F1-C2-O5-C6 64°; C2-O5-C6-C7 93°; C9-C10-C11-C12 162°	0.00
2	F1-C2-O5-C6 64°; C2-O5-C6-C7 91°; C9-C10-C11-C12 28°	0.24
3	F1-C2-O5-C6 -176°; C2-O5-C6-C7 95°; C9-C10-C11-C12 139°	1.55
4	F1-C2-O5-C6 -72°; C2-O5-C6-C7 -74°; C9-C10-C11-C12 -13°	1.93
5	F1-C2-O5-C6 -46°; C2-O5-C6-C7 170°; C9-C10-C11-C12 31°	2.11

**CO/C(Cc1ccc(F)cc1)=N/CP(C)C**

conformer	shape	ΔE (kcal/mol)
1	C1-O2-C3-C4 178°; O2-C3-C4-C5 -98°; C3-C4-C5-C6 57°; C3-N12-C13-P14 -122°; N12-C13-P14-C15 50°	0.00
2	C1-O2-C3-C4 -179°; O2-C3-C4-C5 100°; C3-C4-C5-C6 -47°; C3-N12-C13-P14 -86°; N12-C13-P14-C15 -168°	1.28
3	C1-O2-C3-C4 178°; O2-C3-C4-C5 -108°; C3-C4-C5-C6 55°; C3-N12-C13-P14 -102°; N12-C13-P14-C15 -75°	1.50
4	C1-O2-C3-C4 178°; O2-C3-C4-C5 -106°; C3-C4-C5-C6 16°; C3-N12-C13-P14 -119°; N12-C13-P14-C15 -173°	2.03
5	C1-O2-C3-C4 177°; O2-C3-C4-C5 -79°; C3-C4-C5-C6 -38°; C3-N12-C13-P14 -149°; N12-C13-P14-C15 52°	2.20